Computed geometry (isolated molecules, Å, at the energy minimum):

22
C8H12O2
C 2.781 -1.776 0.733
O 1.978 1.133 3.101
C 1.475 0.145 0.957
H -1.389 1.363 -2.613
C -2.165 0.829 -2.075
H -0.662 -0.888 -0.361
C -3.130 0.212 -2.754
C 1.498 0.220 2.478
H 3.083 -1.750 1.784
C -0.782 0.163 -0.126
H -3.164 0.238 -3.834
C -2.048 0.828 -0.578
H 2.342 0.700 0.579
C 0.205 0.800 0.503
H -2.910 0.306 -0.157
H 0.995 -0.631 2.974
O 1.506 -1.196 0.539
H -2.068 1.854 -0.204
H -3.913 -0.334 -2.244
H 3.539 -1.258 0.139
H 2.712 -2.810 0.410
H 0.118 1.852 0.750

Structure: C=CC/C=C/[C@@H](C=O)OC

22
C8H12O2
H -0.904 1.665 -2.730
H -1.869 -4.247 0.712
H -0.730 -3.720 2.068
H 2.025 3.865 -0.486
H 2.607 2.194 -0.311
O -0.896 -0.332 -2.407
H -1.213 -0.063 1.968
C -0.578 0.797 -2.132
H -1.090 1.866 0.591
C -0.825 -2.445 0.393
C -0.495 0.996 0.335
C -1.161 -3.527 1.094
H 0.592 -1.739 1.814
H 0.943 -1.287 0.146
O 0.730 2.466 -1.145
C 1.736 2.851 -0.229
H 1.371 2.825 0.800
C 0.142 -1.402 0.878
H -1.265 -2.261 -0.580
H 1.145 0.450 -0.949
C -0.557 -0.093 1.105
C 0.294 1.140 -0.936

Structure: C=CC/C=C\[C@@H](C=O)OC

29
C13H14O2
C -0.907 1.797 0.678
C -0.217 -0.873 1.815
H 3.468 -1.579 -1.680
O -0.096 0.842 0.126
C 2.232 -3.308 -1.727
H -3.665 2.378 2.537
H 1.720 -5.211 -2.473
H 1.735 0.101 -1.154
C -2.042 1.527 1.436
C 2.439 -1.842 -1.941
H 0.211 -2.445 -0.420
O -0.823 -1.747 2.379
C -2.411 3.904 1.708
H -2.362 0.517 1.641
C -0.523 3.115 0.431
H 1.665 -3.821 -3.690
C -1.273 4.160 0.944
H -0.969 5.178 0.747
C 1.520 -0.960 -1.142
C -0.439 -0.507 0.352
C -2.786 2.592 1.947
H 2.404 -3.678 -0.722
C 1.852 -4.159 -2.679
H -1.483 -0.703 0.094
H 2.328 -1.605 -3.002
C 0.465 -1.392 -0.455
H -2.993 4.720 2.109
H 0.589 -0.297 2.305
H 0.362 3.294 -0.163

Structure: C=CC/C=C/[C@@H](C=O)Oc1ccccc1